Calculated bond dissociation enthalpy by substituent (gas phase, 298.15 K, ±0.5 kcal/mol):

| substituent | molecule | product | bond dissociation enthalpy (kcal/mol) |
| --- | --- | --- | --- |
| chloro | OC(CCl)CC1CC1 | [OH] + ClC[CH]CC1CC1 | 95.3 |
| mercapto | OC(CS)CC1CC1 | [OH] + SC[CH]CC1CC1 | 95.4 |
| ethyl | CCCC(O)CC1CC1 | CCC[CH]CC1CC1 + [OH] | 96.6 |
| hydroperoxy | OOCC(O)CC1CC1 | OOC[CH]CC1CC1 + [OH] | 96.7 |
| acetoxy | CC(=O)OCC(O)CC1CC1 | CC(=O)OC[CH]CC1CC1 + [OH] | 97.1 |
| acetamido | CC(=O)NCC(O)CC1CC1 | CC(=O)NC[CH]CC1CC1 + [OH] | 97.3 |
| hydroxymethyl | OCCC(O)CC1CC1 | OCC[CH]CC1CC1 + [OH] | 97.4 |
| methoxy | COCC(O)CC1CC1 | COC[CH]CC1CC1 + [OH] | 97.8 |
| acetyl | CC(=O)CC(O)CC1CC1 | CC(=O)C[CH]CC1CC1 + [OH] | 97.8 |
| aminomethyl | NCCC(O)CC1CC1 | NCC[CH]CC1CC1 + [OH] | 98.8 |
| carbamoyl | NC(=O)CC(O)CC1CC1 | NC(=O)C[CH]CC1CC1 + [OH] | 98.8 |
| amino | NCC(O)CC1CC1 | NC[CH]CC1CC1 + [OH] | 99.0 |

| substituent | molecule | product | bond dissociation enthalpy (kcal/mol) |
| --- | --- | --- | --- |
| vinyl | C#CCCCCC=C | C#CCC[CH2] + [CH2]C=C | 74.8 |
| phenyl | C#CCCCCc1ccccc1 | C#CCC[CH2] + [CH2]c1ccccc1 | 77.5 |
| ethynyl | C#CCCCCC#C | C#C[CH2] + C#CCC[CH2] | 79.0 |
| acetyl | C#CCCCCC(C)=O | C#CCC[CH2] + [CH2]C(C)=O | 84.4 |
| cyclopropyl | C#CCCCCC1CC1 | C#CCC[CH2] + [CH2]C1CC1 | 86.4 |
| carbamoyl | C#CCCCCC(N)=O | C#CCC[CH2] + [CH2]C(N)=O | 86.8 |
| hydroxy | C#CCCCCO | C#CCC[CH2] + [CH2]O | 86.8 |
| methoxy | C#CCCCCOC | C#CCC[CH2] + [CH2]OC | 86.9 |
| chloro | C#CCCCCCl | C#CCC[CH2] + [CH2]Cl | 89.1 |
| hydroxymethyl | C#CCCCCCO | C#CCC[CH2] + [CH2]CO | 89.4 |
| bromo | C#CCCCCBr | C#CCC[CH2] + [CH2]Br | 90.4 |
| nitro | C#CCCCC[N+](=O)[O-] | C#CCC[CH2] + [CH2][N+](=O)[O-] | 91.5 |